Conformers, calculated (gas phase, atoms numbered as in the SMILES, hydrogens last, ±0.1 kcal/mol):

**O=C(COC(F)(F)F)n1cc(OC(F)(F)F)nn1**

conformer	shape	energy above the lowest (kcal/mol)
1	O1-C2-C3-O4 0°; C2-C3-O4-C5 96°; C3-O4-C5-F6 67°; O1-C2-N9-C10 0°; C10-C11-O12-C13 2°	0.00
2	O1-C2-C3-O4 -2°; C2-C3-O4-C5 -96°; C3-O4-C5-F6 173°; O1-C2-N9-C10 0°; C10-C11-O12-C13 179°	0.62
3	O1-C2-C3-O4 1°; C2-C3-O4-C5 -180°; C3-O4-C5-F6 -60°; O1-C2-N9-C10 0°; C10-C11-O12-C13 179°	0.97
4	O1-C2-C3-O4 -123°; C2-C3-O4-C5 73°; C3-O4-C5-F6 178°; O1-C2-N9-C10 10°; C10-C11-O12-C13 -1°	2.08

**COC(=O)c1ccc(Cc2ccnc3ccoc23)cc1**

conformer	shape	energy above the lowest (kcal/mol)
1	C1-O2-C3-O4 -1°; O2-C3-C5-C6 -179°; C7-C8-C9-C10 107°; C8-C9-C10-C11 -84°	0.00
2	C1-O2-C3-O4 0°; O2-C3-C5-C6 2°; C7-C8-C9-C10 111°; C8-C9-C10-C11 -86°	0.03
3	C1-O2-C3-O4 0°; O2-C3-C5-C6 179°; C7-C8-C9-C10 -119°; C8-C9-C10-C11 -108°	0.04
4	C1-O2-C3-O4 0°; O2-C3-C5-C6 0°; C7-C8-C9-C10 -112°; C8-C9-C10-C11 -108°	0.05
5	C1-O2-C3-O4 0°; O2-C3-C5-C6 1°; C7-C8-C9-C10 -57°; C8-C9-C10-C11 -65°	0.32

**CS(=O)(=O)CC(=O)SCC(F)(F)F**

conformer	shape	energy above the lowest (kcal/mol)
1	C1-S2-C5-C6 71°; S2-C5-C6-O7 -69°; C5-C6-S8-C9 180°; C6-S8-C9-C10 -98°; S8-C9-C10-F11 60°	0.00
2	C1-S2-C5-C6 64°; S2-C5-C6-O7 -76°; C5-C6-S8-C9 -178°; C6-S8-C9-C10 96°; S8-C9-C10-F11 -179°	0.45
3	C1-S2-C5-C6 -52°; S2-C5-C6-O7 -69°; C5-C6-S8-C9 -174°; C6-S8-C9-C10 98°; S8-C9-C10-F11 62°	2.02

**Oc1ccccc1/C=C\c1nncn1C(F)F**

conformer	shape	energy above the lowest (kcal/mol)
1	H18-O1-C2-C3 125°; C6-C7-C8-C9 -127°; C8-C9-C10-N11 -36°; C13-N14-C15-F16 -95°; hydrogen bond O1-H···N11 1.74 Å	0.00
2	H18-O1-C2-C3 127°; C6-C7-C8-C9 -126°; C8-C9-C10-N11 -40°; C13-N14-C15-F16 -88°; hydrogen bond O1-H···N11 1.75 Å	0.01
3	H18-O1-C2-C3 4°; C6-C7-C8-C9 43°; C8-C9-C10-N11 -128°; C13-N14-C15-F16 -57°	0.26
4	H18-O1-C2-C3 -176°; C6-C7-C8-C9 -135°; C8-C9-C10-N11 -131°; C13-N14-C15-F16 -58°	0.28
5	H18-O1-C2-C3 -126°; C6-C7-C8-C9 130°; C8-C9-C10-N11 28°; C13-N14-C15-F16 120°; hydrogen bond O1-H···N11 1.73 Å	0.30

**N#CCN1[C@H]2OCC[C@H](Cl)[C@H]2CN[C@@]1(S)CO**

conformer	shape	energy above the lowest (kcal/mol)
1	C2-C3-N4-C5 -143°; N13-C14-S15-H30 142°; N13-C14-C16-O17 -163°; C14-C16-O17-H33 -110°	0.00
2	C2-C3-N4-C5 -138°; N13-C14-S15-H30 -26°; N13-C14-C16-O17 -52°; C14-C16-O17-H33 -65°	0.23
3	C2-C3-N4-C5 -121°; N13-C14-S15-H30 84°; N13-C14-C16-O17 -56°; C14-C16-O17-H33 49°; hydrogen bond O17-H···N13 2.28 Å	0.58
4	C2-C3-N4-C5 -85°; N13-C14-S15-H30 -53°; N13-C14-C16-O17 71°; C14-C16-O17-H33 -43°	1.41
5	C2-C3-N4-C5 64°; N13-C14-S15-H30 60°; N13-C14-C16-O17 62°; C14-C16-O17-H33 -47°	2.46

**N#CCN1[C@H]2OCC[C@H](Cl)[C@@H]2CN[C@]1(S)CO**

conformer	shape	energy above the lowest (kcal/mol)
1	C2-C3-N4-C5 51°; N13-C14-S15-H30 -144°; N13-C14-C16-O17 162°; C14-C16-O17-H33 102°; C3 on N4 equatorial; O6 on C5 equatorial; C9 on C11 equatorial; S15 on C14 equatorial; C16 on C14 axial; N4 on C5 equatorial; Cl10 on C9 axial; C12 on C11 equatorial; hydrogen bond O17-H···N1 2.28 Å	0.00
2	C2-C3-N4-C5 59°; N13-C14-S15-H30 -79°; N13-C14-C16-O17 59°; C14-C16-O17-H33 -169°	1.35
3	C2-C3-N4-C5 -141°; N13-C14-S15-H30 168°; N13-C14-C16-O17 -59°; C14-C16-O17-H33 43°; hydrogen bond O17-H···N13 2.26 Å	1.88
4	C2-C3-N4-C5 -147°; N13-C14-S15-H30 -63°; N13-C14-C16-O17 -57°; C14-C16-O17-H33 41°; hydrogen bond O17-H···N13 2.22 Å	2.52
5	C2-C3-N4-C5 -70°; N13-C14-S15-H30 39°; N13-C14-C16-O17 41°; C14-C16-O17-H33 168°; C3 on N4 axial; O6 on C5 equatorial; C9 on C11 equatorial; S15 on C14 equatorial; C16 on C14 axial; N4 on C5 equatorial; Cl10 on C9 axial; C12 on C11 equatorial	3.12